Computed heats of reaction (gas phase, 298.15 K, machine-learned potential, ±0.04 eV):

reaction	type	reaction enthalpy (eV)
C=Cc1ccc2ccc(C)cc2n1 + O[N+](=O)[O-] ⇌ C=Cc1nc2cc(C)ccc2cc1[N+](=O)[O-] + O	nitration of the aromatic ring with nitric acid	-1.093
C=Cc1ccc2ccc(C3CC3)cc2n1 + ClCl ⇌ C=Cc1ccc2ccc(C3CC3Cl)cc2n1 + Cl	chlorination of a saturated carbon	-1.215